Electron affinities of radicals, calculated (gas phase, 298.15 K, machine-learned potential, ±2 kJ/mol)

radical	anion	electron affinity (kJ/mol)
CC(C[NH])C[N+](=O)[O-]	CC(C[NH-])C[N+](=O)[O-]	131
N[CH]C(=O)c1cccc(Cc2ccccc2)c1	N[CH-]C(=O)c1cccc(Cc2ccccc2)c1	139
[NH]CC(=O)c1cccc(Cc2ccccc2)c1	[NH-]CC(=O)c1cccc(Cc2ccccc2)c1	149
[NH]c1ccc(C=CC2CC2CCl)cc1	[NH-]c1ccc(C=CC2CC2CCl)cc1	184
[CH2]C(=O)NC1CCC=C1S(C)(=O)=O	[CH2-]C(=O)NC1CCC=C1S(C)(=O)=O	199
[O]C1CCC(S)C1	[O-]C1CCC(S)C1	208
[CH2]S(=O)(=O)C=CCc1ccccc1	[CH2-]S(=O)(=O)C=CCc1ccccc1	227
OC1CCC([S])C1	OC1CCC([S-])C1	242
[CH2]S(=O)(=O)OCCO	[CH2-]S(=O)(=O)OCCO	257
COC1=C[N]C(C(N)=O)=N1	COc1c[n-]c(C(N)=O)n1	262
[CH2]S(=O)(=O)C1=CCCC1NC(C)=O	[CH2-]S(=O)(=O)C1=CCCC1NC(C)=O	263
COC(=O)c1cccc(C(=O)NC[O])c1	COC(=O)c1cccc(C(=O)NC[O-])c1	269
CCOc1nnc(N=CC(C#N)C([CH]C=O)(CC)c2cnsn2)o1	CCOc1nnc(N=CC(C#N)C([CH-]C=O)(CC)c2cnsn2)o1	271
CS(=O)(=O)OCC[O]	CS(=O)(=O)OCC[O-]	274
COc1c[nH]c(C([NH])=O)n1	COc1c[nH]c(C([NH-])=O)n1	307
CC(=O)[N]C1CCC=C1S(C)(=O)=O	CC(=O)[N-]C1CCC=C1S(C)(=O)=O	310
CCOc1nnc(N=C[C](C#N)C(CC)(CC=O)c2cnsn2)o1	CCOc1nnc(N=C[C-](C#N)C(CC)(CC=O)c2cnsn2)o1	317
COC(=O)c1cccc(C(=O)[N]CO)c1	COC(=O)c1cccc(C(=O)[N-]CO)c1	328
O=C(O)[C]1CC(Cl)OC1=O	O=C(O)[C-]1CC(Cl)OC1=O	332
[O]C(=O)C1CC(Cl)OC1=O	O=C([O-])C1CC(Cl)OC1=O	409